## Molecules heated until they break, 1.5 ps at each temperature, computed

| SMILES | first breaks at (K) | bonds broken | pieces |
| --- | --- | --- | --- |
| [SiH3]C#CCC12CC3CC(BCl)(CC(C#CSSBr)(C3)C1)C2 | 4000 | Br–S, B–C, B–H, 4 C–C and 4 C–H | C11H11S2Si, C4H6BCl, HBr and H |
| CC(C)(c1ccc(C=CN[SiH3])c(C=CNNN)c1)C(F)(F)F | 2500 | N–N | C14H19F3N3Si and H2N |
| c1cc2ccc3cc(C45CC6CC(CC(C6)C4)C5)cc4ccc(c1C15CC6CC(CC(C6)C1)C5)c2c34 | 4000 | 7 C–C and 2 C–H | C28H23, C7H11, CH3 and H |
| COC12CC3CC(C(=O)NNCl)(C1)CC(C14CC5CC(CC(C5)C1)C4)(C3)C2 | 4000 | Cl–N, 6 C–C, 7 C–H, C–N, C–O and 2 N–H | C16H18, C4H6, CH4O, CO (carbon monoxide), N2 (nitrogen) and 5 other small pieces |
| N#CC#CC(=O)[SiH](C(=O)C#CC#N)[Si](C(=O)C#CC#N)(C(=O)C#CC#N)C(=O)C#CC#N | 3200 | 3 C–C, 4 C–Si and Si–Si | C7HN2OSi, C6N2Si, C4NO and 3 CO (carbon monoxide) |
| NNC1CC12CC2c1ccc(P[SiH3])cc1 | 3200 | 3 C–C | C9H11PSi and C2H6N2 |
| NNC(F)(F)C1CC12CC2C(F)(F)NN | 3200 | 2 C–C | C6H9F2N2 and CH3F2N2 |
| O=S(=O)(NC1CCCCC1)C(F)(F)F | 3200 | C–S and N–S | C6H12N, CF3 and SO2 |
| C=COC(=O)C(C)(C)[Si]1(C(C)(C)C(=O)OC=C)O[SiH2]O[SiH2]O1 | 4000 | 2 C–C, 2 C–H, C–O, C–Si and 2 Si–H | C2H5O3Si3, C4H6O2, C3H4O2, C2H2, CH3 and H2 (hydrogen) |
| O=[N+]([O-])NC(N[N+](=O)[O-])N[N+](=O)[O-] | 2500 | N–N | CH4N5O4 and NO2 |
| O=CNC(=O)/C=C/c1ccc([Si](c2ccc(/C=C/C(=O)NC=O)cc2)(c2ccc(/C=C/C(=O)NC=O)cc2)c2ccc(/C=C/C(=O)NC=O)cc2)cc1 | 4000 | C~C, 2 C–C, 3 C–H, C–N and N–H | C38H30N3O6Si, CHNO, CO and H |
| O=C(Br)/C=C/CC1CC12CC2C/C=C/C(=O)Br | 3200 | 3 C–C | C7H7BrO and C6H7BrO |